Conformers (calculated, isolated molecules, atoms numbered as in the SMILES, hydrogens last, machine-learned potential, ±0.004 eV)

CCO[C@@H](CC[C@H]1CNC[C@@]1(OC)OCC)c1ncccc1C#N

conformer: shape, ΔE (eV)
- 1: C1-C2-O3-C4 -177°; C2-O3-C4-C5 164°; O3-C4-C5-C6 -77°; C4-C5-C6-C7 60°; C5-C6-C7-C8 60°, 0.000
- 2: C1-C2-O3-C4 -76°; C2-O3-C4-C5 170°; O3-C4-C5-C6 -173°; C4-C5-C6-C7 -175°; C5-C6-C7-C8 -50°, 0.025
- 3: C1-C2-O3-C4 70°; C2-O3-C4-C5 149°; O3-C4-C5-C6 -62°; C4-C5-C6-C7 -179°; C5-C6-C7-C8 72°, 0.043
- 4: C1-C2-O3-C4 -176°; C2-O3-C4-C5 170°; O3-C4-C5-C6 -53°; C4-C5-C6-C7 -56°; C5-C6-C7-C8 179°, 0.144

CC(=O)C[C@@H]1O[C@@H]1[N+](=O)[O-]

- 1: C1-C2-C4-C5 -175°; C2-C4-C5-O6 164°; O6-C7-N8-O9 168°, 0.000
- 2: C1-C2-C4-C5 166°; C2-C4-C5-O6 -94°; O6-C7-N8-O9 172°, 0.004
- 3: C1-C2-C4-C5 -118°; C2-C4-C5-O6 160°; O6-C7-N8-O9 177°, 0.036